Geometry, calculated (isolated molecules, Å, at the energy minimum)

27
C10H14N2O
C -2.1522 -1.6651 1.2607
C 1.3739 2.0014 -2.6708
C -1.4657 -0.8849 2.1905
H -2.0504 -2.5569 -0.6901
H -3.7301 -2.9088 0.9908
C 0.5766 2.3018 -0.3804
H 2.1039 1.4399 -3.2419
H 0.7413 1.9949 0.6449
C -0.1897 -0.4135 1.9069
C -0.2553 -1.4815 -0.2286
H -1.9340 -0.6427 3.1360
H 0.2126 -1.7226 -1.1750
N 1.4038 1.5470 -1.2957
O 2.4870 -0.3484 -1.8903
C 0.4377 -0.7021 0.6982
H -0.4845 2.1726 -0.6090
C -1.5304 -1.9555 0.0445
N -3.4599 -2.0914 1.5125
H 1.6095 3.0646 -2.7058
H 2.1249 0.5500 1.1257
H -3.6742 -2.2002 2.4899
C 1.8308 -0.2026 0.3942
H 0.3840 1.8489 -3.1086
H 2.5491 -1.0185 0.4502
H 0.8226 3.3601 -0.4685
H 0.3255 0.1882 2.6457
C 1.9431 0.3255 -1.0259

Structure: CN(C)C(=O)Cc1ccc(N)cc1

24
C8H13NO2
H -2.0708 -1.5624 -0.1220
H -1.7634 -1.0071 2.7625
C 2.1973 -0.6139 -1.6886
C 1.9050 0.5331 -0.7313
C -4.8510 -0.5708 1.9625
C -2.3435 -1.4908 1.9794
H 1.4870 -1.4287 -1.5604
H -2.3560 -2.5610 2.1815
H 1.9993 0.1783 0.2974
C 2.8752 1.6886 -0.9404
H 2.1363 -0.2711 -2.7238
H 2.7807 2.0940 -1.9499
H 2.6917 2.4957 -0.2317
C -0.8048 -0.1805 0.6254
H 0.2922 1.8807 -0.2340
H 0.3160 1.3561 -1.9348
H 3.2004 -1.0068 -1.5251
O -0.3771 0.4666 1.5525
N -1.6518 -1.2421 0.7331
H 3.9039 1.3542 -0.8130
O -0.4906 0.0204 -0.6694
C -3.7175 -0.9778 1.9848
C 0.4876 1.0464 -0.9045
H -5.8460 -0.2010 1.9497

Structure: C#CCNC(=O)OCC(C)C

36
C12H19NO3S
H -3.3735 0.1244 -2.4184
H 0.2282 -1.6021 1.4694
O -2.6459 0.4317 0.2881
H -0.6158 -0.0698 1.5104
H 0.1450 -2.9646 -0.5101
C -0.6656 1.1735 -1.8142
C 1.0941 -2.7584 -1.0009
C 0.3163 -0.5484 1.2099
S -2.2195 -0.6867 -0.5097
O -2.1209 -1.9905 0.0849
H 0.9573 -2.8817 -2.0770
H -0.6307 2.1428 -0.0545
H 2.6884 1.8046 0.9853
H -0.0972 1.1952 -2.7456
C 0.5528 -0.3156 -0.3089
H 1.8570 -3.4640 -0.6840
H -0.2280 2.2694 1.8407
C 1.6671 1.4343 1.0219
N 0.0124 1.9871 -0.8227
C -0.6606 -0.2836 -1.2754
C 1.5825 -1.3522 -0.7389
C 1.4960 0.1572 1.8814
C -3.3244 -0.8200 -1.8849
O 2.7573 -1.0679 -0.8264
H -1.6633 1.5590 -2.0132
H 0.2790 0.7069 3.7045
H -4.2930 -1.0556 -1.4497
C 1.1119 1.1414 -0.3694
H -0.5601 -1.0194 -2.0753
H 1.9035 1.1856 -1.1179
H 1.1855 3.1892 2.3590
C 0.8307 2.1987 2.0867
H -2.9952 -1.6294 -2.5303
C 1.1046 1.0445 3.0806
H 1.9643 1.2595 3.7125
H 2.3598 -0.4953 1.9916

Structure: CC(=O)[C@@]12C[C@@H]3CC[C@@H]3[C@@H]1NC[C@@H]2S(C)(=O)=O

36
C12H19NO3S
C 0.5340 -3.4234 -0.6869
H -1.6474 -0.5183 1.7059
H 0.8188 -3.1425 1.4893
H -2.8091 -0.6137 -0.4279
C -0.8596 -2.1711 0.4404
O -1.0480 2.5586 1.5299
O -0.7442 1.4144 -1.6154
H 0.0053 -4.1673 -1.2789
H 2.9910 1.0136 -0.1327
C -1.1257 0.7079 -0.6973
S 0.3397 2.7425 1.1915
H 1.9550 2.0131 -1.1502
H -0.1455 3.4901 -1.0032
C -0.0490 -2.0113 -0.8960
H 1.6038 -3.5365 -0.8516
H -1.8975 -2.4628 0.2927
H -0.0519 4.7801 0.2364
N 1.6653 -0.0605 -1.3822
C 0.8467 -0.8598 -0.4985
C -2.5921 0.4496 -0.5043
C -0.1006 0.1071 0.2646
C 0.4132 3.8790 -0.1584
H 1.0823 0.2675 -2.1429
C 1.9879 1.1137 -0.5428
H -0.4792 -4.2859 1.1329
O 1.2589 3.2157 2.1881
C 0.0336 -3.3954 0.7780
H 1.5216 -1.2400 0.2804
H 1.4487 0.8082 1.5600
H -0.5974 -1.8169 -1.8188
H -0.0137 -1.0222 2.0975
H -3.1353 0.8843 -1.3374
C -0.7125 -0.8654 1.2741
H 1.4506 4.0772 -0.4096
C 0.9547 1.1456 0.6462
H -2.9026 0.9247 0.4269

Structure: CC(=O)[C@@]12C[C@@H]3CC[C@@H]3[C@H]1NC[C@H]2S(C)(=O)=O

20
C8H12
C 0.3865 -1.5652 -0.3737
C -0.1780 0.6618 -1.2219
H -1.1214 1.0257 -1.6129
C -1.6675 1.0373 1.2027
H -2.3041 1.2046 2.0603
H -1.8499 -2.1637 1.3612
H 2.8872 1.8368 -1.0492
H 2.3547 0.3072 -0.3329
H -2.0918 -1.0170 2.6859
C 2.3446 0.9103 -1.2373
C -1.1411 -0.1732 0.9658
C -0.2722 -0.4065 -0.2039
C 0.9500 1.2116 -1.6861
H 0.9950 -1.7262 -1.2516
H 0.3249 -2.3693 0.3447
H -1.4649 1.8804 0.5588
H 0.8508 1.9705 -2.4541
H 2.8962 0.3712 -2.0097
C -1.4103 -1.3212 1.8952
H -0.4888 -1.6752 2.3588

Structure: C=C(C)C(=C)/C=C\C

30
C11H15BO3
H 2.0639 1.5659 -0.6201
H 4.2212 1.1356 -1.2090
C -0.5788 1.5932 -0.9116
H 0.0971 -2.7586 0.6726
H -2.6338 2.1659 -1.1917
H -4.2747 -1.1353 0.8602
C -0.3176 -0.7740 -0.0369
B -2.4255 -0.9369 1.4362
C -2.0653 1.4289 -0.6244
H -3.5949 -0.0735 -0.8992
C -1.8143 -0.9878 -0.0409
C 4.4182 0.8864 -0.1647
H -0.7278 -0.7322 2.3260
C 2.4686 -0.4236 0.0928
O -3.7673 -1.0367 1.6647
C 1.9017 -1.6473 0.4565
C -2.5086 0.0138 -0.9718
O 3.8233 -0.3461 0.1885
O -1.6593 -0.8024 2.5484
C 0.2574 0.4435 -0.3992
H 4.0589 1.6955 0.4739
H -0.4320 1.6671 -1.9934
C 1.6477 0.6109 -0.3324
H -2.2631 1.6195 0.4346
C 0.5311 -1.8064 0.3906
H -0.2081 2.5275 -0.4868
H -2.0060 -2.0011 -0.4154
H 5.4852 0.7570 -0.0188
H -2.2461 -0.2008 -2.0115
H 2.5491 -2.4481 0.7829

Structure: COc1ccc2c(c1)CCC[C@@H]2B(O)O